Geometry, computed (isolated molecules, Å, at the energy minimum):

CCO[C@@]1(/N=C(/OC)c2ccccc2)CCNCN1, C14H21N3O2:

40
CCO[C@@]1(/N=C(/OC)c2ccccc2)CCNCN1 C14H21N3O2
C 2.256 1.742 -0.994
C 2.241 3.131 -1.030
H -2.681 -3.364 1.442
C 1.655 3.848 0.008
C 1.660 1.060 0.066
O 3.014 -0.807 -0.064
H 1.651 4.928 -0.015
H 0.627 3.722 1.889
H -0.030 0.183 -1.921
N 0.826 -1.318 0.185
H 4.321 -2.317 -0.247
C -1.028 0.405 -1.538
H -0.680 -0.328 2.304
H 2.923 -2.691 0.801
O -1.085 0.153 -0.136
N -3.039 -2.486 1.085
C -2.524 -1.386 1.895
H -3.133 -1.441 -0.683
H -0.498 -2.081 2.180
H -0.674 -2.998 -0.375
H -2.948 -3.185 -0.874
C -1.373 1.861 -1.739
C -1.013 -1.214 1.763
C -2.620 -2.323 -0.297
H -2.797 -1.554 2.936
C 1.075 1.781 1.103
H 2.693 3.652 -1.863
H -1.369 2.101 -2.802
C 3.249 -2.212 -0.119
H 0.621 1.259 1.931
H -0.652 2.502 -1.234
C -0.599 -1.096 0.292
H -3.022 -0.473 1.566
H -1.729 -0.245 -2.062
H 2.729 1.181 -1.788
N -1.193 -2.143 -0.529
C 1.721 -0.429 0.082
C 1.079 3.170 1.077
H 2.712 -2.657 -0.954
H -2.365 2.072 -1.342

Rotational constants (GHz): 0.576, 0.295, 0.243

CCO[C@@]1(/N=C(\OC)c2ccccc2)CCNCN1, C14H21N3O2:

40
CCO[C@@]1(/N=C(\OC)c2ccccc2)CCNCN1 C14H21N3O2
N -1.231 -0.380 2.380
H -1.267 -2.243 -0.463
H 1.124 4.516 -3.743
C 0.771 3.729 -1.775
O 0.497 -1.614 1.433
H -2.989 -0.478 -0.384
H 2.359 -1.624 -0.580
C -2.552 0.187 2.187
H -2.437 1.043 1.515
H 0.388 2.649 0.052
H 0.831 4.694 -1.292
H -4.407 -0.419 1.594
H 2.964 -2.420 1.722
C 0.456 1.342 -1.636
H -2.925 0.539 3.147
C 0.529 2.591 -1.018
H 0.986 2.306 -4.844
N -0.458 0.247 0.274
H 2.068 -2.034 -2.285
H -1.704 -2.767 1.172
C 0.865 2.386 -3.773
H -3.738 -2.036 -0.007
H -1.324 -1.176 3.005
H 1.134 -0.217 2.818
C 0.168 0.134 -0.821
C 0.939 3.629 -3.154
C 1.539 -0.834 2.017
N -3.479 -0.816 1.665
C -1.651 -1.911 0.499
C -0.684 -0.911 1.130
H 0.562 0.276 -3.493
H 3.417 -1.247 2.965
O 0.542 -1.060 -1.374
H 2.159 -2.448 3.291
C 1.945 -1.270 -1.523
H 2.453 -0.358 -1.836
H 1.969 -0.164 1.266
C 0.629 1.244 -3.016
C -3.033 -1.289 0.356
C 2.583 -1.796 2.530

Rotational constants (GHz): 0.542, 0.261, 0.222

CCOC1(/N=C/c2ccc(C(=O)OC)s2)CCCCC1, C15H21NO3S:

41
CCOC1(/N=C/c2ccc(C(=O)OC)s2)CCCCC1 C15H21NO3S
C -2.076 2.876 -2.330
H 0.154 -4.904 1.302
H 3.229 -0.654 1.658
O -1.707 3.957 -4.404
C -2.375 3.827 -3.406
C -2.773 2.634 -1.168
H 4.535 0.262 -0.234
H 1.473 -4.589 3.403
C -2.164 1.642 -0.374
H 1.659 -4.050 0.994
N -0.327 -0.423 0.698
H 3.301 -0.284 -1.377
H 1.293 -0.320 2.833
H -4.709 5.990 -3.811
H 0.746 -0.145 -1.052
H -3.681 3.159 -0.917
C 0.896 -3.764 2.984
H -2.531 1.290 0.577
C -1.014 1.147 -0.946
O -3.483 4.538 -3.148
C -0.110 0.125 -0.429
C 3.770 -0.492 -0.417
H 2.599 -2.468 2.824
C 0.588 -1.467 1.146
H -3.008 6.185 -4.320
C 0.809 -1.280 2.647
H 1.711 -2.276 4.326
H -4.026 4.967 -5.105
H -0.181 -1.221 3.104
C 1.595 -2.436 3.253
O 1.809 -1.512 0.421
H 2.246 0.493 0.745
H -1.096 -2.766 1.288
S -0.681 1.894 -2.454
C -3.822 5.482 -4.170
H -0.175 -2.924 -0.207
H -0.076 -3.766 3.488
C 0.689 -3.971 1.487
C -0.086 -2.811 0.874
C 2.747 -0.478 0.693
H 4.250 -1.467 -0.475

Rotational constants (GHz): 0.855, 0.113, 0.106

CCO[C@@]1(/N=C/c2cnccn2)CCCC[C@H]1NC/C=N/O, C15H23N5O2:

45
CCO[C@@]1(/N=C/c2cnccn2)CCCC[C@H]1NC/C=N/O C15H23N5O2
N -1.608 -4.275 1.473
H -3.951 -0.642 -4.704
H -1.269 -2.843 2.901
C 0.254 -2.792 1.255
N 0.109 -1.365 1.013
H 3.979 1.663 -1.099
H -3.110 -5.323 1.812
H -0.302 -0.525 -2.095
H 1.586 2.385 -1.142
C -3.715 -0.079 -3.811
H 1.788 0.840 -1.942
N -4.379 1.489 -2.141
H 2.814 -1.990 0.828
H -0.552 2.471 3.130
C 1.151 -0.784 0.181
C 3.602 -0.266 -0.197
O 0.850 1.263 1.254
H 1.487 3.211 0.979
C 0.818 0.700 -0.048
H 1.145 -3.051 1.844
N -0.511 0.924 -0.597
C -0.954 -3.303 1.966
H 3.610 -0.779 -1.164
H 2.620 -0.479 1.712
C -2.232 0.445 -2.182
C 1.856 1.342 -0.973
H 0.069 -0.850 1.884
H 3.335 1.737 0.535
C 0.340 2.990 2.784
O -2.692 -4.611 2.300
H 1.179 2.688 3.408
H -5.620 0.916 -3.690
N -2.503 -0.258 -3.284
H -0.242 2.924 0.708
C 3.265 1.203 -0.415
C 2.578 -0.931 0.719
C -3.172 1.311 -1.613
C -0.896 0.245 -1.596
H -2.925 1.857 -0.713
C 0.611 2.661 1.336
H 4.602 -0.371 0.224
H 1.107 -1.285 -0.792
H 0.334 -3.307 0.297
C -4.643 0.786 -3.247
H 0.188 4.061 2.903

Rotational constants (GHz): 0.250, 0.199, 0.141

CCO[C@@]1(/N=C\c2cnccn2)CCCC[C@@H]1NC/C=N\O, C15H23N5O2:

45
CCO[C@@]1(/N=C\c2cnccn2)CCCC[C@@H]1NC/C=N\O C15H23N5O2
C -3.104 0.955 0.300
H 1.271 -6.094 0.118
N 1.124 1.253 -0.567
H -1.361 2.074 -1.530
C -0.695 -1.611 -1.726
C 1.890 2.484 -0.616
H 1.520 0.137 1.701
O 2.816 4.960 -0.767
H -0.862 -1.706 -2.798
H 3.063 5.864 -0.970
H 1.021 0.841 -1.486
H 0.698 -2.611 2.771
C -2.477 2.341 0.293
H -2.285 2.658 1.324
H -3.164 3.070 -0.138
H -3.368 0.671 -0.720
C -1.168 2.333 -0.487
C -2.128 -0.065 0.872
H 0.841 3.139 -2.495
H 2.948 2.243 -0.743
H 0.079 -0.195 2.687
H -0.721 3.329 -0.469
C 0.775 -0.619 1.955
C -0.774 -0.090 0.149
C -0.133 -2.861 -1.140
H 2.207 -4.966 -1.908
C -0.167 1.330 0.096
H 1.817 2.987 0.350
C 1.377 -4.537 -1.365
O 0.085 -1.020 0.782
N 1.945 4.645 -1.828
N -0.999 -0.483 -1.224
C 0.853 -5.165 -0.246
H -4.022 0.949 0.889
H -1.933 0.166 1.922
C 1.438 -1.855 2.516
C 1.513 3.452 -1.705
H 0.025 1.631 1.132
H 2.005 -1.602 3.411
N -0.198 -4.670 0.418
N 0.871 -3.394 -1.836
H -1.524 -3.098 0.494
H 2.121 -2.278 1.781
C -0.679 -3.519 -0.032
H -2.543 -1.073 0.833

Rotational constants (GHz): 0.446, 0.164, 0.147

CCO[C@@]1(/N=N/C2CCCCC2)CCC[C@H](O)O1, C13H24N2O3:

42
CCO[C@@]1(/N=N/C2CCCCC2)CCC[C@H](O)O1 C13H24N2O3
H 0.017 -2.797 1.030
C 0.799 -2.851 0.271
C 0.598 2.294 -0.349
H 1.764 2.741 2.114
H 1.738 -2.565 0.751
C 1.673 -3.321 -2.497
H -4.086 1.996 -1.251
C -4.083 2.149 -0.174
H -2.898 1.584 1.540
H -0.161 4.216 0.247
H -2.881 0.401 0.229
H -1.264 2.993 2.264
C 1.561 -1.910 -1.930
O -1.721 2.082 -0.089
C 0.501 -1.848 -0.837
H -4.058 3.219 0.023
H 1.587 4.161 0.078
H 2.519 -1.605 -1.499
H 1.513 1.710 -0.263
H 1.145 -4.965 0.505
H 0.392 2.468 -1.404
O -0.248 2.071 3.706
C -2.892 1.468 0.454
H 0.544 1.536 3.809
H 2.012 -5.341 -1.810
H -0.490 -2.039 -1.262
H -5.005 1.743 0.239
C 0.721 3.599 0.426
C -0.523 1.449 0.225
C -0.324 2.447 2.372
N 0.520 -0.504 -0.257
H 2.948 -4.121 -0.963
H 0.734 -3.588 -2.991
H 2.451 -3.352 -3.260
H -0.057 -4.564 -0.707
C 0.910 -4.262 -0.296
H 0.863 4.210 2.509
C 1.966 -4.334 -1.395
H 1.317 -1.194 -2.716
O -0.383 1.243 1.608
C 0.843 3.297 1.915
N -0.562 0.085 -0.366

Rotational constants (GHz): 0.666, 0.207, 0.193